Calculated effects of one substituent (gas phase)

Length of the C-C bond:

substituent	molecule	length of the C-C bond (Å)
carboxy	COC(=O)c1cccc(C(=O)NCC(=O)O)c1	1.496
hydroxymethyl	COC(=O)c1cccc(C(=O)NCCO)c1	1.496
ethynyl	C#CCNC(=O)c1cccc(C(=O)OC)c1	1.497
methylthio	COC(=O)c1cccc(C(=O)NCSC)c1	1.498
methoxy	COCNC(=O)c1cccc(C(=O)OC)c1	1.500

Length of the C-O bond:

substituent	molecule	length of the C-O bond (Å)
hydroxy	OCCO	1.413
trifluoromethyl	OCCC(F)(F)F	1.413
4-fluorophenyl	OCCc1ccc(F)cc1	1.415
fluoromethyl	OCCCF	1.423
propargyl	C#CCCCO	1.423

Length of the C=O bond:

substituent	molecule	length of the C=O bond (Å)
bromo	O=C(O)CNC(=O)NCBr	1.216
acetamido	CC(=O)NCNC(=O)NCC(=O)O	1.220
carbamoyl	NC(=O)CNC(=O)NCC(=O)O	1.226
vinyl	C=CCNC(=O)NCC(=O)O	1.231
phenyl	O=C(O)CNC(=O)NCc1ccccc1	1.234